## Computed acidities (isolated molecules, 298.15 K, ±2 kJ/mol)

### C=CCOCS(C)=O

{"ion_formed": "C=CCOCS([CH2-])=O", "atom": "C", "deprotonation_enthalpy_kj_per_mol": 1545}
{"ion_formed": "C=CCO[CH-]S(C)=O", "atom": "C", "deprotonation_enthalpy_kj_per_mol": 1560}

### CC#CCCC(=O)O

{"ion_formed": "CC#CCCC(=O)[O-]", "atom": "O", "deprotonation_enthalpy_kj_per_mol": 1436}
{"ion_formed": "CC#CC[CH-]C(=O)O", "atom": "C", "deprotonation_enthalpy_kj_per_mol": 1536}

### C#CC1CC(c2ccccc2)CCC1=O

{"ion_formed": "C#C[C-]1CC(c2ccccc2)CCC1=O", "atom": "C", "deprotonation_enthalpy_kj_per_mol": 1462}
{"ion_formed": "C#CC1CC(c2ccccc2)C[CH-]C1=O", "atom": "C", "deprotonation_enthalpy_kj_per_mol": 1514}
{"ion_formed": "[C-]#CC1CC(c2ccccc2)CCC1=O", "atom": "C", "deprotonation_enthalpy_kj_per_mol": 1542}

### CC(=O)c1c[nH]cn1

{"ion_formed": "CC(=O)c1c[n-]cn1", "atom": "N", "deprotonation_enthalpy_kj_per_mol": 1409}
{"ion_formed": "[CH2-]C(=O)c1c[nH]cn1", "atom": "C", "deprotonation_enthalpy_kj_per_mol": 1547}

### C#CCC1NC(=O)C1CCl

{"ion_formed": "C#CCC1[N-]C(=O)C1CCl", "atom": "N", "deprotonation_enthalpy_kj_per_mol": 1454}
{"ion_formed": "[C-]#CCC1NC(=O)C1CCl", "atom": "C", "deprotonation_enthalpy_kj_per_mol": 1538}

### CC(=O)Oc1cc(S(C)=O)[nH]n1

{"ion_formed": "CC(=O)Oc1cc(S(C)=O)[n-]n1", "atom": "N", "deprotonation_enthalpy_kj_per_mol": 1389}
{"ion_formed": "[CH2-]S(=O)c1cc(OC(C)=O)n[nH]1", "atom": "C", "deprotonation_enthalpy_kj_per_mol": 1495}
{"ion_formed": "[CH2-]C(=O)Oc1cc(S(C)=O)[nH]n1", "atom": "C", "deprotonation_enthalpy_kj_per_mol": 1498}

### O=CCSC[N+](=O)[O-]

{"ion_formed": "O=CCS[CH-][N+](=O)[O-]", "atom": "C", "deprotonation_enthalpy_kj_per_mol": 1416}
{"ion_formed": "O=C[CH-]SC[N+](=O)[O-]", "atom": "C", "deprotonation_enthalpy_kj_per_mol": 1421}

### CC(C)c1cccc(C(=O)C[N+](=O)[O-])c1

{"ion_formed": "CC(C)c1cccc(C(=O)[CH-][N+](=O)[O-])c1", "atom": "C", "deprotonation_enthalpy_kj_per_mol": 1391}